Calculated proton affinities of N#Cc1cccc(S)c1 (gas phase, 298.15 K, machine-learned potential, ±2 kJ/mol):

{"ion_formed": "[NH+]#Cc1cccc(S)c1", "atom": "N", "proton_affinity_kj_per_mol": 809.2}
{"ion_formed": "N#Cc1cccc([SH2+])c1", "atom": "S", "proton_affinity_kj_per_mol": 748.6}